# Calculated reaction enthalpies from bond strengths (gas phase, 298.15 K, bond dissociation enthalpies in kJ/mol, machine-learned potential, ±2 kJ/mol)

C#Cc1ccoc1Br + CCl (chloromethane) -> C (methane) + C#Cc1c(Cl)coc1Br
Broken: H-C in C#Cc1ccoc1Br 505.8, C-Cl in CCl (chloromethane) 349.7
Formed: H-C in C (methane) 438.0, C-Cl in C#Cc1c(Cl)coc1Br 421.9
ΔH = 855.5 - 859.9 = -4.4 kJ/mol

C=Cc1cc(C(=O)O)cc(Br)n1 + [H][H] (hydrogen) -> C=Cc1cc(C(=O)O)ccn1 + Br (hydrogen bromide)
Broken: C-Br in C=Cc1cc(C(=O)O)cc(Br)n1 323.3, H-H in [H][H] (hydrogen) 435.4
Formed: C-H in C=Cc1cc(C(=O)O)ccn1 448.8, Br-H in Br (hydrogen bromide) 364.7
ΔH = 758.7 - 813.5 = -54.8 kJ/mol

CON1CCN(C(C)C)CC1 + Cl (hydrogen chloride) -> CCl (chloromethane) + CCN1CCN(OC)CC1
Broken: C-C in CON1CCN(C(C)C)CC1 339.3, Cl-H in Cl (hydrogen chloride) 431.1
Formed: C-Cl in CCl (chloromethane) 349.7, C-H in CCN1CCN(OC)CC1 386.4
ΔH = 770.4 - 736.1 = 34.3 kJ/mol

C=Cc1cccc2cc(C#N)[nH]c12 + S (hydrogen sulfide) -> N#Cc1cc2cccc(S)c2[nH]1 + C=C (ethylene)
Broken: C-C in C=Cc1cccc2cc(C#N)[nH]c12 491.6, S-H in S (hydrogen sulfide) 380.5
Formed: C-S in N#Cc1cc2cccc(S)c2[nH]1 377.6, C-H in C=C (ethylene) 462.1
ΔH = 872.1 - 839.7 = 32.4 kJ/mol